Proton affinities (calculated, gas phase, 298.15 K, machine-learned potential, ±0.019 eV)

Fc1nnc[nH]1:

| ion formed | atom | proton affinity (eV) |
| --- | --- | --- |
| Fc1n[nH+]c[nH]1 | N | 9.152 |
| Fc1[nH]cn[nH+]1 | N | 9.057 |

Fc1nnns1:

| ion formed | atom | proton affinity (eV) |
| --- | --- | --- |
| Fc1n[nH+]ns1 | N | 8.160 |
| Fc1[nH+]nns1 | N | 8.075 |
| Fc1nn[nH+]s1 | N | 7.840 |

Fc1nnoc1Br:

| ion formed | atom | proton affinity (eV) |
| --- | --- | --- |
| Fc1[nH+]noc1Br | N | 7.818 |
| Fc1n[nH+]oc1Br | N | 7.702 |

Fc1nnoc1Cl:

| ion formed | atom | proton affinity (eV) |
| --- | --- | --- |
| Fc1[nH+]noc1Cl | N | 7.750 |
| Fc1n[nH+]oc1Cl | N | 7.632 |

Fc1nnoc1F:

| ion formed | atom | proton affinity (eV) |
| --- | --- | --- |
| Fc1[nH+]noc1F | N | 7.561 |
| Fc1n[nH+]oc1F | N | 7.441 |

Fc1nnon1:

| ion formed | atom | proton affinity (eV) |
| --- | --- | --- |
| Fc1non[nH+]1 | N | 7.099 |
| Fc1nno[nH+]1 | N | 7.020 |
| Fc1n[nH+]on1 | N | 6.806 |

Fc1nnsc1F:

| ion formed | atom | proton affinity (eV) |
| --- | --- | --- |
| Fc1[nH+]nsc1F | N | 8.305 |
| Fc1n[nH+]sc1F | N | 8.188 |

Fc1nonc1F:

| ion formed | atom | proton affinity (eV) |
| --- | --- | --- |
| Fc1no[nH+]c1F | N | 7.356 |

Fc1nsc(Br)n1:

| ion formed | atom | proton affinity (eV) |
| --- | --- | --- |
| Fc1nsc(Br)[nH+]1 | N | 8.402 |
| Fc1nc(Br)s[nH+]1 | N | 8.283 |

Fc1nsc(F)n1:

| ion formed | atom | proton affinity (eV) |
| --- | --- | --- |
| Fc1nc(F)s[nH+]1 | N | 8.097 |
| Fc1nsc(F)[nH+]1 | N | 8.054 |

Fc1nsnc1Br:

| ion formed | atom | proton affinity (eV) |
| --- | --- | --- |
| Fc1ns[nH+]c1Br | N | 8.163 |
| Fc1[nH+]snc1Br | N | 8.030 |

Fc1nsnc1Cl:

| ion formed | atom | proton affinity (eV) |
| --- | --- | --- |
| Fc1ns[nH+]c1Cl | N | 8.089 |
| Fc1[nH+]snc1Cl | N | 7.980 |